## Car of single atoms of Mg and O, Mg22O4, calculated

Start (Å):
Mg -7.03 -0.03 -0.07
Mg -4.96 0.08 -0.04
Mg -2.78 -0.09 0.02
Mg -0.77 0.01 -0.09
Mg 1.31 -0.00 0.06
Mg 3.41 -0.06 0.05
Mg 5.31 0.01 0.03
Mg 6.99 0.24 0.02
Mg 7.20 2.47 -0.03
Mg 5.32 2.85 -0.00
Mg 3.44 2.96 0.10
Mg 2.46 4.87 0.09
Mg 0.79 5.76 0.03
Mg -1.30 5.72 -0.05
Mg -3.03 5.19 0.00
Mg -4.09 3.29 0.03
Mg -5.71 2.79 0.06
Mg -7.14 1.99 -0.06
O -2.27 -2.03 -0.07
O -6.19 -2.02 0.03
O -5.21 -3.89 -0.00
O -3.27 -3.92 -0.07
Mg 6.18 -2.09 -0.04
Mg 2.31 -2.00 -0.06
Mg 3.14 -3.78 -0.05
Mg 5.08 -3.85 0.00

Relaxed: Mg22O4
Energy released: 1894 kcal/mol, ±2%

Heated to 2200 K, 1.5 ps at each temperature: Mg17O4, Mg2 and 3 Mg

---

## Cube of single atoms of C, C19

Start (Å):
C (-0.05, -0.10, -0.05); C (1.41, 0.01, -0.12); C (2.91, -0.08, -0.03); C (3.01, 1.16, -0.13); C (3.12, 2.78, -0.02); C (1.84, 3.03, 0.02); C (0.38, 3.16, -0.04); C (0.11, 2.08, -0.01); C (0.10, 0.05, 2.22); C (2.06, 0.06, 3.12); C (3.07, 0.45, 3.07); C (3.07, 1.90, 3.09); C (2.68, 3.14, 3.11); C (1.27, 3.08, 3.16); C (0.12, 3.01, 3.07); C (-0.02, 1.39, 2.94); C (3.16, 0.00, 1.46); C (3.16, 3.09, 1.60); C (-0.07, 3.08, 1.60)

Relaxed: C19
Energy released: 3067 kJ/mol, ±2%

---

## Heart of single atoms of F and Li, Li10F10

Start (Å):
F (-0.01, 1.79, 0.01); F (0.67, 3.34, 0.12); Li (2.15, 4.13, 0.18); F (3.88, 3.98, 0.00); Li (5.13, 2.84, -0.05); Li (5.57, 1.23, 0.08); Li (5.10, -0.32, -0.04); Li (4.12, -1.63, 0.03); Li (2.70, -2.67, 0.04); Li (1.52, -4.03, 0.00); F (0.28, -5.28, -0.00); Li (-1.52, -3.90, 0.05); F (-2.78, -2.85, -0.04); F (-4.03, -1.67, -0.00); F (-5.04, -0.24, 0.02); F (-5.56, 1.38, -0.06); F (-5.22, 2.91, -0.06); F (-3.87, 4.08, 0.05); Li (-2.09, 4.10, -0.10); Li (-0.75, 3.29, 0.02)

Relaxed: Li10F8 and F2
Energy released: 632 kcal/mol, ±2%

Heated to 2200 K, 1.5 ps at each temperature: Li10F10

---

## Tree of single atoms of C, Cl and Mg, C3Cl6Mg2

Start (Å):
Mg (0.10, -0.07, -0.03); Mg (0.09, 3.75, -0.01); Cl (-0.10, 5.56, -0.03); Cl (-0.02, 7.50, -0.01); Cl (0.07, 9.33, 0.01); Cl (-3.98, 3.99, -0.13); C (-1.96, 3.30, 0.16); C (1.93, 3.35, 0.07); Cl (3.99, 4.01, 0.03); Cl (-2.67, 7.44, 0.04); C (2.63, 7.39, 0.04)

Relaxed: C2Cl4Mg2 and CCl2
Energy released: 17.4 eV, ±2%

Relaxed positions (Å):
Mg (-0.92, 1.30, 0.32); Mg (0.61, 4.20, -0.11); Cl (1.25, 6.29, -0.42); Cl (1.58, 9.57, -0.18); Cl (-0.20, 11.18, -0.28); Cl (-4.22, 2.56, 0.09); C (-2.51, 2.62, 0.10); C (0.91, 2.16, 0.21); Cl (2.50, 1.52, 0.32); Cl (-1.96, 4.31, -0.16); C (3.03, 9.84, 0.25)

Heated to 2200 K, 1.5 ps at each temperature: C2Cl4Mg2, CCl and Cl